**Heats of reaction (computed, gas phase, 298.15 K, machine-learned potential, ±3 kJ/mol)**

reaction: type; heat of reaction (kJ/mol); ΔG (kJ/mol)
- COc1cccc(C(=O)OCS)c1 + methane, C ⇌ COc1cccc(C)c1 + O=COCS: exchange of groups with methane; 46; 32
- COc1cccc(C(=O)OCS)c1 + nitric acid, O[N+](=O)[O-] ⇌ COc1cc(C(=O)OCS)cc([N+](=O)[O-])c1 + water, O: nitration of the aromatic ring with nitric acid; -122; -116
- CC1COC(C)S1 + hydrogen peroxide, OO ⇌ CC1COC(C)S1=O + water, O: oxidation of the sulfur atom with hydrogen peroxide; -213; -208
- CC1COC(C)S1 + chlorine, ClCl ⇌ CC1OCC(CCl)S1 + hydrogen chloride, Cl: chlorination of a saturated carbon; -124; -122
- CC(=O)C=CC1CO1 + chlorine, ClCl ⇌ CC(=O)C=CC1OC1Cl + hydrogen chloride, Cl: chlorination of a saturated carbon; -126; -123
- CC(=O)C=CC1CO1 + methanol, CO ⇌ COC(C)(O)C=CC1CO1: addition of methanol to the carbonyl group; -28; 28
- O=C(CCO)OCC1CC1 + methane, C ⇌ methylcyclopropane, CC1CC1 + COC(=O)CCO: exchange of groups with methane; 23; 14
- O=C(CCO)OCC1CC1 + methane, C ⇌ 1-propanol, CCCO + O=COCC1CC1: exchange of groups with methane; 50; 40